Deprotonation enthalpies of CC(CC#N)S(C)(=O)=O (computed, isolated molecules, 298.15 K, from a machine-learned potential, ±2 kJ/mol):

ion formed	atom	deprotonation enthalpy (kJ/mol)
CC([CH-]C#N)S(C)(=O)=O	C	1470
[CH2-]S(=O)(=O)C(C)CC#N	C	1482
C[C-](CC#N)S(C)(=O)=O	C	1493